Computed conformers of FC[C@H]1CCC=C[C@@H]1S (gas phase, atoms numbered as in the SMILES, hydrogens last, ±0.1 kcal/mol)

conformer	shape	ΔE (kcal/mol)
1	F1-C2-C3-C4 -61°; C7-C8-S9-H20 -55°	0.00
2	F1-C2-C3-C4 174°; C7-C8-S9-H20 -49°	0.71
3	F1-C2-C3-C4 173°; C7-C8-S9-H20 163°	0.85
4	F1-C2-C3-C4 -64°; C7-C8-S9-H20 155°	0.88
5	F1-C2-C3-C4 60°; C7-C8-S9-H20 159°	1.67